Bond strengths, calculated (isolated molecules, 298.15 K, ±0.02 eV):

COC(=O)N1CC(C(C)(C)C)CC1=O

{"bond": "C-O", "radicals_formed": "methyl radical ([CH3]) + CC(C)(C)C1CC(=O)N(C([O])=O)C1", "bond_dissociation_enthalpy_ev": 3.755}
{"bond": "C-O", "radicals_formed": "methoxy radical (C[O]) + CC(C)(C)C1CC(=O)N([C]=O)C1", "bond_dissociation_enthalpy_ev": 4.259}
{"bond": "C-N", "radicals_formed": "CO[C]=O + CC(C)(C)C1C[N]C(=O)C1", "bond_dissociation_enthalpy_ev": 4.400}
{"bond": "C-C", "radicals_formed": "COC(=O)N1C[CH]CC1=O + tert-butyl radical (C[C](C)C)", "bond_dissociation_enthalpy_ev": 3.657}
{"bond": "C-C", "radicals_formed": "COC(=O)N1CC([C](C)C)CC1=O + methyl radical ([CH3])", "bond_dissociation_enthalpy_ev": 3.768}
{"bond": "C-H", "radicals_formed": "[CH2]OC(=O)N1CC(C(C)(C)C)CC1=O + hydrogen atom ([H])", "bond_dissociation_enthalpy_ev": 4.325}
{"bond": "C-H", "radicals_formed": "COC(=O)N1[CH]C(C(C)(C)C)CC1=O + hydrogen atom ([H])", "bond_dissociation_enthalpy_ev": 4.089}
{"bond": "C-H", "radicals_formed": "COC(=O)N1C[C](C(C)(C)C)CC1=O + hydrogen atom ([H])", "bond_dissociation_enthalpy_ev": 4.162}
{"bond": "C-H", "radicals_formed": "[CH2]C(C)(C)C1CC(=O)N(C(=O)OC)C1 + hydrogen atom ([H])", "bond_dissociation_enthalpy_ev": 4.415}
{"bond": "C-H", "radicals_formed": "COC(=O)N1CC(C(C)(C)C)[CH]C1=O + hydrogen atom ([H])", "bond_dissociation_enthalpy_ev": 4.067}

COC(=O)N1CC(C(N)=O)CC1=O

{"bond": "C-O", "radicals_formed": "methyl radical ([CH3]) + NC(=O)C1CC(=O)N(C([O])=O)C1", "bond_dissociation_enthalpy_ev": 3.777}
{"bond": "C-O", "radicals_formed": "methoxy radical (C[O]) + NC(=O)C1CC(=O)N([C]=O)C1", "bond_dissociation_enthalpy_ev": 4.272}
{"bond": "C-N", "radicals_formed": "CO[C]=O + NC(=O)C1C[N]C(=O)C1", "bond_dissociation_enthalpy_ev": 4.361}
{"bond": "C-C", "radicals_formed": "COC(=O)N1C[CH]CC1=O + N[C]=O", "bond_dissociation_enthalpy_ev": 3.670}
{"bond": "C-N", "radicals_formed": "COC(=O)N1CC([C]=O)CC1=O + amino radical ([NH2])", "bond_dissociation_enthalpy_ev": 4.347}
{"bond": "C-H", "radicals_formed": "[CH2]OC(=O)N1CC(C(N)=O)CC1=O + hydrogen atom ([H])", "bond_dissociation_enthalpy_ev": 4.331}
{"bond": "C-H", "radicals_formed": "COC(=O)N1[CH]C(C(N)=O)CC1=O + hydrogen atom ([H])", "bond_dissociation_enthalpy_ev": 4.122}
{"bond": "C-H", "radicals_formed": "COC(=O)N1C[C](C(N)=O)CC1=O + hydrogen atom ([H])", "bond_dissociation_enthalpy_ev": 3.985}
{"bond": "N-H", "radicals_formed": "COC(=O)N1CC(C([NH])=O)CC1=O + hydrogen atom ([H])", "bond_dissociation_enthalpy_ev": 4.899}
{"bond": "C-H", "radicals_formed": "COC(=O)N1CC(C(N)=O)[CH]C1=O + hydrogen atom ([H])", "bond_dissociation_enthalpy_ev": 4.151}

COC(=O)N1CC(C=O)CC1=O

{"bond": "C-O", "radicals_formed": "methyl radical ([CH3]) + [O]C(=O)N1CC(C=O)CC1=O", "bond_dissociation_enthalpy_ev": 3.796}
{"bond": "C-O", "radicals_formed": "methoxy radical (C[O]) + O=[C]N1CC(C=O)CC1=O", "bond_dissociation_enthalpy_ev": 4.292}
{"bond": "C-N", "radicals_formed": "CO[C]=O + O=CC1C[N]C(=O)C1", "bond_dissociation_enthalpy_ev": 4.392}
{"bond": "C-C", "radicals_formed": "COC(=O)N1C[CH]CC1=O + formyl radical ([CH]=O)", "bond_dissociation_enthalpy_ev": 3.475}
{"bond": "C-H", "radicals_formed": "[CH2]OC(=O)N1CC(C=O)CC1=O + hydrogen atom ([H])", "bond_dissociation_enthalpy_ev": 4.335}
{"bond": "C-H", "radicals_formed": "COC(=O)N1[CH]C(C=O)CC1=O + hydrogen atom ([H])", "bond_dissociation_enthalpy_ev": 4.119}
{"bond": "C-H", "radicals_formed": "COC(=O)N1C[C](C=O)CC1=O + hydrogen atom ([H])", "bond_dissociation_enthalpy_ev": 3.813}
{"bond": "C-H", "radicals_formed": "COC(=O)N1CC([C]=O)CC1=O + hydrogen atom ([H])", "bond_dissociation_enthalpy_ev": 3.910}
{"bond": "C-H", "radicals_formed": "COC(=O)N1CC(C=O)[CH]C1=O + hydrogen atom ([H])", "bond_dissociation_enthalpy_ev": 4.122}

COC(=O)N1CC(CN)CC1=O

{"bond": "C-O", "radicals_formed": "methyl radical ([CH3]) + NCC1CC(=O)N(C([O])=O)C1", "bond_dissociation_enthalpy_ev": 3.742}
{"bond": "C-O", "radicals_formed": "methoxy radical (C[O]) + NCC1CC(=O)N([C]=O)C1", "bond_dissociation_enthalpy_ev": 4.244}
{"bond": "C-N", "radicals_formed": "CO[C]=O + NCC1C[N]C(=O)C1", "bond_dissociation_enthalpy_ev": 4.387}
{"bond": "C-C", "radicals_formed": "COC(=O)N1C[CH]CC1=O + [CH2]N", "bond_dissociation_enthalpy_ev": 3.516}
{"bond": "C-N", "radicals_formed": "[CH2]C1CC(=O)N(C(=O)OC)C1 + amino radical ([NH2])", "bond_dissociation_enthalpy_ev": 3.735}
{"bond": "C-H", "radicals_formed": "[CH2]OC(=O)N1CC(CN)CC1=O + hydrogen atom ([H])", "bond_dissociation_enthalpy_ev": 4.319}
{"bond": "C-H", "radicals_formed": "COC(=O)N1[CH]C(CN)CC1=O + hydrogen atom ([H])", "bond_dissociation_enthalpy_ev": 4.150}
{"bond": "C-H", "radicals_formed": "COC(=O)N1C[C](CN)CC1=O + hydrogen atom ([H])", "bond_dissociation_enthalpy_ev": 4.210}
{"bond": "C-H", "radicals_formed": "COC(=O)N1CC([CH]N)CC1=O + hydrogen atom ([H])", "bond_dissociation_enthalpy_ev": 4.001}
{"bond": "N-H", "radicals_formed": "COC(=O)N1CC(C[NH])CC1=O + hydrogen atom ([H])", "bond_dissociation_enthalpy_ev": 4.320}
{"bond": "C-H", "radicals_formed": "COC(=O)N1CC(CN)[CH]C1=O + hydrogen atom ([H])", "bond_dissociation_enthalpy_ev": 4.117}

COC(=O)N1CC(CO)CC1=O

{"bond": "C-O", "radicals_formed": "methyl radical ([CH3]) + [O]C(=O)N1CC(CO)CC1=O", "bond_dissociation_enthalpy_ev": 3.758}
{"bond": "C-O", "radicals_formed": "methoxy radical (C[O]) + O=[C]N1CC(CO)CC1=O", "bond_dissociation_enthalpy_ev": 4.255}
{"bond": "C-N", "radicals_formed": "CO[C]=O + O=C1CC(CO)C[N]1", "bond_dissociation_enthalpy_ev": 4.386}
{"bond": "C-C", "radicals_formed": "COC(=O)N1C[CH]CC1=O + [CH2]O", "bond_dissociation_enthalpy_ev": 3.695}
{"bond": "C-O", "radicals_formed": "[CH2]C1CC(=O)N(C(=O)OC)C1 + hydroxyl radical ([OH])", "bond_dissociation_enthalpy_ev": 4.099}
{"bond": "C-H", "radicals_formed": "[CH2]OC(=O)N1CC(CO)CC1=O + hydrogen atom ([H])", "bond_dissociation_enthalpy_ev": 4.333}
{"bond": "C-H", "radicals_formed": "COC(=O)N1[CH]C(CO)CC1=O + hydrogen atom ([H])", "bond_dissociation_enthalpy_ev": 4.113}
{"bond": "C-H", "radicals_formed": "COC(=O)N1C[C](CO)CC1=O + hydrogen atom ([H])", "bond_dissociation_enthalpy_ev": 4.247}
{"bond": "C-H", "radicals_formed": "COC(=O)N1CC([CH]O)CC1=O + hydrogen atom ([H])", "bond_dissociation_enthalpy_ev": 4.126}
{"bond": "O-H", "radicals_formed": "COC(=O)N1CC(C[O])CC1=O + hydrogen atom ([H])", "bond_dissociation_enthalpy_ev": 4.580}
{"bond": "C-H", "radicals_formed": "COC(=O)N1CC(CO)[CH]C1=O + hydrogen atom ([H])", "bond_dissociation_enthalpy_ev": 4.129}

COC(=O)N1CC(Cc2ccccc2)CC1=O

{"bond": "C-O", "radicals_formed": "methyl radical ([CH3]) + [O]C(=O)N1CC(Cc2ccccc2)CC1=O", "bond_dissociation_enthalpy_ev": 3.758}
{"bond": "C-O", "radicals_formed": "methoxy radical (C[O]) + O=[C]N1CC(Cc2ccccc2)CC1=O", "bond_dissociation_enthalpy_ev": 4.256}
{"bond": "C-N", "radicals_formed": "CO[C]=O + O=C1CC(Cc2ccccc2)C[N]1", "bond_dissociation_enthalpy_ev": 4.404}
{"bond": "C-C", "radicals_formed": "COC(=O)N1C[CH]CC1=O + benzyl radical ([CH2]c1ccccc1)", "bond_dissociation_enthalpy_ev": 3.317}
{"bond": "C-C", "radicals_formed": "[CH2]C1CC(=O)N(C(=O)OC)C1 + phenyl radical ([c]1ccccc1)", "bond_dissociation_enthalpy_ev": 4.487}
{"bond": "C-H", "radicals_formed": "[CH2]OC(=O)N1CC(Cc2ccccc2)CC1=O + hydrogen atom ([H])", "bond_dissociation_enthalpy_ev": 4.324}
{"bond": "C-H", "radicals_formed": "COC(=O)N1[CH]C(Cc2ccccc2)CC1=O + hydrogen atom ([H])", "bond_dissociation_enthalpy_ev": 4.099}
{"bond": "C-H", "radicals_formed": "COC(=O)N1C[C](Cc2ccccc2)CC1=O + hydrogen atom ([H])", "bond_dissociation_enthalpy_ev": 4.192}
{"bond": "C-H", "radicals_formed": "COC(=O)N1CC([CH]c2ccccc2)CC1=O + hydrogen atom ([H])", "bond_dissociation_enthalpy_ev": 3.948}
{"bond": "C-H", "radicals_formed": "COC(=O)N1CC(Cc2[c]cccc2)CC1=O + hydrogen atom ([H])", "bond_dissociation_enthalpy_ev": 4.872}
{"bond": "C-H", "radicals_formed": "COC(=O)N1CC(Cc2c[c]ccc2)CC1=O + hydrogen atom ([H])", "bond_dissociation_enthalpy_ev": 4.883}
{"bond": "C-H", "radicals_formed": "COC(=O)N1CC(Cc2cc[c]cc2)CC1=O + hydrogen atom ([H])", "bond_dissociation_enthalpy_ev": 4.901}
{"bond": "C-H", "radicals_formed": "COC(=O)N1CC(Cc2ccccc2)[CH]C1=O + hydrogen atom ([H])", "bond_dissociation_enthalpy_ev": 4.118}

COC(=O)N1CC(Cl)CC1=O

{"bond": "C-O", "radicals_formed": "methyl radical ([CH3]) + [O]C(=O)N1CC(Cl)CC1=O", "bond_dissociation_enthalpy_ev": 3.803}
{"bond": "C-O", "radicals_formed": "methoxy radical (C[O]) + O=[C]N1CC(Cl)CC1=O", "bond_dissociation_enthalpy_ev": 4.295}
{"bond": "C-N", "radicals_formed": "CO[C]=O + O=C1CC(Cl)C[N]1", "bond_dissociation_enthalpy_ev": 4.399}
{"bond": "C-Cl", "radicals_formed": "COC(=O)N1C[CH]CC1=O + chlorine atom ([Cl])", "bond_dissociation_enthalpy_ev": 3.558}
{"bond": "C-H", "radicals_formed": "[CH2]OC(=O)N1CC(Cl)CC1=O + hydrogen atom ([H])", "bond_dissociation_enthalpy_ev": 4.337}
{"bond": "C-H", "radicals_formed": "COC(=O)N1[CH]C(Cl)CC1=O + hydrogen atom ([H])", "bond_dissociation_enthalpy_ev": 4.045}
{"bond": "C-H", "radicals_formed": "COC(=O)N1C[C](Cl)CC1=O + hydrogen atom ([H])", "bond_dissociation_enthalpy_ev": 4.185}
{"bond": "C-H", "radicals_formed": "COC(=O)N1CC(Cl)[CH]C1=O + hydrogen atom ([H])", "bond_dissociation_enthalpy_ev": 4.142}

COC(=O)N1CC(F)CC1=O

{"bond": "C-O", "radicals_formed": "methyl radical ([CH3]) + [O]C(=O)N1CC(F)CC1=O", "bond_dissociation_enthalpy_ev": 3.799}
{"bond": "C-O", "radicals_formed": "methoxy radical (C[O]) + O=[C]N1CC(F)CC1=O", "bond_dissociation_enthalpy_ev": 4.292}
{"bond": "C-N", "radicals_formed": "CO[C]=O + O=C1CC(F)C[N]1", "bond_dissociation_enthalpy_ev": 4.406}
{"bond": "C-F", "radicals_formed": "COC(=O)N1C[CH]CC1=O + fluorine atom ([F])", "bond_dissociation_enthalpy_ev": 4.863}
{"bond": "C-H", "radicals_formed": "[CH2]OC(=O)N1CC(F)CC1=O + hydrogen atom ([H])", "bond_dissociation_enthalpy_ev": 4.337}
{"bond": "C-H", "radicals_formed": "COC(=O)N1[CH]C(F)CC1=O + hydrogen atom ([H])", "bond_dissociation_enthalpy_ev": 4.116}
{"bond": "C-H", "radicals_formed": "COC(=O)N1C[C](F)CC1=O + hydrogen atom ([H])", "bond_dissociation_enthalpy_ev": 4.363}
{"bond": "C-H", "radicals_formed": "COC(=O)N1CC(F)[CH]C1=O + hydrogen atom ([H])", "bond_dissociation_enthalpy_ev": 4.235}